Bond lengths and angles (calculated, gas phase, atoms numbered as in the SMILES, hydrogens last)

CC(C)/C=C\CC(=O)O

bond   length (Å)
C1-C2  1.527
C2-C3  1.529
C2-C4  1.499
C4=C5  1.336
C5-C6  1.509
C6-C7  1.506
C7=O8  1.203
C7-O9  1.349

angle     value (degrees)
C1-C2-C3  110.7
C1-C2-C4  110.4
C3-C2-C4  109.7
C2-C4-C5  127.5
C4-C5-C6  125.0
C5-C6-C7  109.3
C6-C7-O8  125.4
C6-C7-O9  111.9
O8-C7-O9  122.6

CC(C)/C=C/CS(C)(=O)=O

bond    length (Å)
C1-C2   1.527
C2-C3   1.528
C2-C4   1.498
C4=C5   1.334
C5-C6   1.492
C6-S7   1.784
S7-C8   1.767
S7=O9   1.435
S7=O10  1.434

angle      value (degrees)
C1-C2-C3   110.5
C1-C2-C4   110.2
C3-C2-C4   110.3
C2-C4-C5   125.1
C4-C5-C6   123.1
C5-C6-S7   112.7
C6-S7-C8   104.1
C6-S7-O9   107.8
C6-S7-O10  107.6
C8-S7-O9   108.0
C8-S7-O10  108.1
O9-S7-O10  120.1

CC(C)C/C=C/C#N

bond   length (Å)
C1-C2  1.523
C2-C3  1.522
C2-C4  1.534
C4-C5  1.491
C5=C6  1.338
C6-C7  1.430
C7#N8  1.159

angle     value (degrees)
C1-C2-C3  110.8
C1-C2-C4  111.2
C3-C2-C4  109.9
C2-C4-C5  113.0
C4-C5-C6  124.2
C5-C6-C7  122.0
C6-C7-N8  179.3

CC(C)C/C=C\C(=O)N=[N+]=[N-]

bond     length (Å)
C1-C2    1.523
C2-C3    1.523
C2-C4    1.537
C4-C5    1.492
C5=C6    1.341
C6-C7    1.471
C7=O8    1.209
C7-N9    1.432
N9=N10   1.250
N10=N11  1.123

angle       value (degrees)
C1-C2-C3    110.7
C1-C2-C4    109.7
C3-C2-C4    111.2
C2-C4-C5    112.1
C4-C5-C6    128.8
C5-C6-C7    125.2
C6-C7-O8    127.7
C6-C7-N9    109.7
O8-C7-N9    122.6
C7-N9-N10   111.5
N9-N10-N11  175.6

CC(C)C/C=C/C(=O)O

bond   length (Å)
C1-C2  1.523
C2-C3  1.523
C2-C4  1.534
C4-C5  1.490
C5=C6  1.335
C6-C7  1.474
C7=O8  1.206
C7-O9  1.352

angle     value (degrees)
C1-C2-C3  110.8
C1-C2-C4  111.1
C3-C2-C4  109.8
C2-C4-C5  113.1
C4-C5-C6  124.9
C5-C6-C7  120.4
C6-C7-O8  126.3
C6-C7-O9  111.4
O8-C7-O9  122.3

CC(C)C/C=C/C(C)(C)C

bond    length (Å)
C1-C2   1.523
C2-C3   1.523
C2-C4   1.533
C4-C5   1.497
C5=C6   1.333
C6-C7   1.507
C7-C8   1.532
C7-C9   1.532
C7-C10  1.524

angle      value (degrees)
C1-C2-C3   110.7
C1-C2-C4   110.2
C3-C2-C4   111.3
C2-C4-C5   113.5
C4-C5-C6   124.4
C5-C6-C7   127.4
C6-C7-C8   108.3
C6-C7-C9   108.4
C6-C7-C10  112.5
C8-C7-C9   108.9
C8-C7-C10  109.3
C9-C7-C10  109.3